Calculated bonds broken and formed (isolated molecules, 298.15 K, bond dissociation enthalpies in kcal/mol, from a machine-learned potential, ±0.5 kcal/mol)

O=Cc1ncc(F)[nH]1 + Cl (hydrogen chloride) -> O=Cc1ncc(Cl)[nH]1 + F (hydrogen fluoride); broken C-F in O=Cc1ncc(F)[nH]1 127.8, Cl-H in Cl (hydrogen chloride) 103.0; formed C-Cl in O=Cc1ncc(Cl)[nH]1 100.6, F-H in F (hydrogen fluoride) 136.3; ΔH 230.8 - 236.9 = -6.1 kcal/mol

O=Cc1ncnc(F)n1 + OO (hydrogen peroxide) -> O=C(O)c1ncnc(F)n1 + O (water); broken C-H in O=Cc1ncnc(F)n1 90.7, O-O in OO (hydrogen peroxide) 50.1; formed C-O in O=C(O)c1ncnc(F)n1 108.2, H-O in O (water) 118.6; ΔH 140.8 - 226.8 = -86.0 kcal/mol

O=Cc1nnco1 + CCl (chloromethane) -> Cc1nnc(C=O)o1 + Cl (hydrogen chloride); broken C-H in O=Cc1nnco1 121.8, C-Cl in CCl (chloromethane) 83.6; formed C-C in Cc1nnc(C=O)o1 117.9, H-Cl in Cl (hydrogen chloride) 103.0; ΔH 205.4 - 220.9 = -15.5 kcal/mol